# Torsional profiles of NC(=O)c1ccno1, computed (gas phase, the rest relaxed at each angle, atoms numbered as in the SMILES, hydrogens last, machine-learned potential, ±0.4 kJ/mol)

N1-C2-C4-C5 angle (degrees),relative energy (kJ/mol)
0,20
30,19
60,25
90,29
120,17
150,5
180,0
210,5
240,17
270,29
300,25
330,19